Bond lengths and angles, computed (isolated molecules, atoms numbered as in the SMILES, hydrogens last):

**NC[C@@H]1CC[C@H]2CNCO[C@H]2C1**

| bond | length (Å) |
| --- | --- |
| N1-C2 | 1.463 |
| C2-C3 | 1.521 |
| C3-C4 | 1.525 |
| C4-C5 | 1.524 |
| C5-C6 | 1.526 |
| C6-C7 | 1.531 |
| C7-N8 | 1.461 |
| N8-C9 | 1.434 |
| C9-O10 | 1.422 |
| O10-C11 | 1.425 |
| C11-C12 | 1.516 |
| C12-C3 | 1.525 |
| C11-C6 | 1.531 |
| N1-H13 | 1.011 |
| N1-H14 | 1.012 |
| C2-H15 | 1.093 |
| C2-H16 | 1.097 |
| C3-H17 | 1.096 |
| C4-H18 | 1.097 |
| C4-H19 | 1.089 |
| C5-H20 | 1.092 |
| C5-H21 | 1.093 |
| C6-H22 | 1.096 |
| C7-H23 | 1.093 |
| C7-H24 | 1.090 |
| N8-H25 | 1.012 |
| C9-H26 | 1.086 |
| C9-H27 | 1.096 |
| C11-H28 | 1.100 |
| C12-H29 | 1.095 |
| C12-H30 | 1.092 |

| angle | value (degrees) |
| --- | --- |
| N1-C2-C3 | 111.1 |
| C2-C3-C4 | 112.2 |
| C2-C3-C12 | 110.3 |
| C4-C3-C12 | 109.8 |
| C3-C4-C5 | 110.9 |
| C4-C5-C6 | 111.9 |
| C5-C6-C7 | 112.3 |
| C5-C6-C11 | 111.1 |
| C7-C6-C11 | 108.5 |
| C6-C7-N8 | 112.9 |
| C7-N8-C9 | 110.7 |
| N8-C9-O10 | 114.4 |
| C9-O10-C11 | 110.7 |
| O10-C11-C12 | 107.7 |

**NC[C@@H]1CC[C@@H]2COCC[C@@]12N**

| bond | length (Å) |
| --- | --- |
| N1-C2 | 1.463 |
| C2-C3 | 1.516 |
| C3-C4 | 1.553 |
| C4-C5 | 1.550 |
| C5-C6 | 1.522 |
| C6-C7 | 1.511 |
| C7-O8 | 1.422 |
| O8-C9 | 1.421 |
| C9-C10 | 1.527 |
| C10-C11 | 1.524 |
| C11-N12 | 1.466 |
| C11-C3 | 1.545 |
| C11-C6 | 1.534 |
| N1-H13 | 1.013 |
| N1-H14 | 1.012 |
| C2-H15 | 1.092 |
| C2-H16 | 1.097 |
| C3-H17 | 1.096 |
| C4-H18 | 1.089 |
| C4-H19 | 1.091 |
| C5-H20 | 1.089 |
| C5-H21 | 1.092 |
| C6-H22 | 1.096 |
| C7-H23 | 1.095 |
| C7-H24 | 1.089 |
| C9-H25 | 1.093 |
| C9-H26 | 1.088 |
| C10-H27 | 1.093 |
| C10-H28 | 1.091 |
| N12-H29 | 1.014 |
| N12-H30 | 1.012 |

| angle | value (degrees) |
| --- | --- |
| N1-C2-C3 | 111.6 |
| C2-C3-C4 | 111.5 |
| C2-C3-C11 | 116.6 |
| C4-C3-C11 | 103.8 |
| C3-C4-C5 | 106.7 |
| C4-C5-C6 | 102.9 |
| C5-C6-C7 | 120.7 |
| C5-C6-C11 | 103.7 |
| C7-C6-C11 | 111.4 |
| C6-C7-O8 | 108.9 |
| C7-O8-C9 | 112.1 |
| O8-C9-C10 | 112.8 |
| C9-C10-C11 | 109.6 |
| C10-C11-N12 | 107.6 |

**NC[C@@H]1CC[C@@H]2COCC[C@]12N**

| bond | length (Å) |
| --- | --- |
| N1-C2 | 1.467 |
| C2-C3 | 1.518 |
| C3-C4 | 1.536 |
| C4-C5 | 1.546 |
| C5-C6 | 1.534 |
| C6-C7 | 1.519 |
| C7-O8 | 1.416 |
| O8-C9 | 1.419 |
| C9-C10 | 1.518 |
| C10-C11 | 1.533 |
| C11-N12 | 1.460 |
| C11-C3 | 1.544 |
| C11-C6 | 1.537 |
| N1-H13 | 1.013 |
| N1-H14 | 1.011 |
| C2-H15 | 1.097 |
| C2-H16 | 1.091 |
| C3-H17 | 1.098 |
| C4-H18 | 1.089 |
| C4-H19 | 1.092 |
| C5-H20 | 1.089 |
| C5-H21 | 1.089 |
| C6-H22 | 1.097 |
| C7-H23 | 1.096 |
| C7-H24 | 1.090 |
| C9-H25 | 1.094 |
| C9-H26 | 1.088 |
| C10-H27 | 1.092 |
| C10-H28 | 1.093 |
| N12-H29 | 1.014 |
| N12-H30 | 1.014 |

| angle | value (degrees) |
| --- | --- |
| N1-C2-C3 | 111.5 |
| C2-C3-C4 | 112.5 |
| C2-C3-C11 | 116.5 |
| C4-C3-C11 | 104.5 |
| C3-C4-C5 | 106.0 |
| C4-C5-C6 | 106.0 |
| C5-C6-C7 | 114.5 |
| C5-C6-C11 | 104.7 |
| C7-C6-C11 | 112.5 |
| C6-C7-O8 | 111.7 |
| C7-O8-C9 | 110.3 |
| O8-C9-C10 | 110.9 |
| C9-C10-C11 | 111.2 |
| C10-C11-N12 | 107.8 |